## Deprotonation enthalpies (calculated, gas phase, 298.15 K, machine-learned potential, ±1.9 kJ/mol)

### C=CCC#N

| ion formed | atom | deprotonation enthalpy (kJ/mol) |
| --- | --- | --- |
| C=C[CH-]C#N | C | 1491.0 |

### C#CC1CC(O)CO1

| ion formed | atom | deprotonation enthalpy (kJ/mol) |
| --- | --- | --- |
| [C-]#CC1CC(O)CO1 | C | 1529.2 |
| C#CC1CC([O-])CO1 | O | 1531.0 |

### C=CCOCC(=O)O

| ion formed | atom | deprotonation enthalpy (kJ/mol) |
| --- | --- | --- |
| C=CCOCC(=O)[O-] | O | 1419.7 |
| C=CCO[CH-]C(=O)O | C | 1532.7 |

### CC(=O)CCC(=O)Br

| ion formed | atom | deprotonation enthalpy (kJ/mol) |
| --- | --- | --- |
| CC(=O)C[CH-]C(=O)Br | C | 1420.8 |
| CC(=O)[CH-]CC(=O)Br | C | 1472.9 |
| [CH2-]C(=O)CCC(=O)Br | C | 1493.3 |

### COS(=O)(=O)O

| ion formed | atom | deprotonation enthalpy (kJ/mol) |
| --- | --- | --- |
| COS(=O)(=O)[O-] | O | 1310.2 |